# Calculated tautomers (gas phase, 298.15 K, from a machine-learned potential, ±0.03 eV)

{"tautomer_a": "COCC(C=CO)c1ccc([N+](=O)[O-])cc1", "tautomer_b": "COCC(CC=O)c1ccc([N+](=O)[O-])cc1", "delta_h_a_to_b_ev": -0.415, "delta_g_a_to_b_ev": -0.412}